A relaxed molecule, computed positions (Å). Atoms in the order of the SMILES, hydrogens last

## NC(=O)[C@@H]1[C@@H]2CCC[C@@H]21

{"atoms": ["N", "C", "O", "C", "C", "C", "C", "C", "C", "H", "H", "H", "H", "H", "H", "H", "H", "H", "H", "H"],
 "positions": [[-0.909, 1.433, -1.809], [0.322, 1.03, -1.396], [1.247, 1.806, -1.256], [0.449, -0.451, -1.18], [-0.395, -1.255, -0.219], [-1.167, -0.532, 0.866], [-0.168, 0.462, 1.48], [1.219, -0.167, 1.27], [1.082, -1.042, 0.042], [-1.663, 0.78, -1.897], [-1.056, 2.402, -2.024], [0.685, -0.961, -2.105], [-0.763, -2.211, -0.564], [-2.069, -0.035, 0.505], [-1.477, -1.269, 1.609], [-0.225, 1.422, 0.972], [-0.377, 0.647, 2.532], [1.479, -0.804, 2.118], [1.995, 0.588, 1.161], [1.789, -1.843, -0.106]]}

Double bond: C2=O3